## Geometry (computed, gas phase, Å, at the energy minimum)

37
C10H21N3OS2
C -1.77 -0.75 0.43
C -1.80 1.21 1.79
H -3.50 -1.74 1.71
S 4.32 -0.98 -1.10
C 2.50 -1.06 -1.21
H 2.70 1.67 0.83
H -0.88 1.24 -1.16
H -1.72 3.24 2.47
H -3.03 -3.03 -0.38
N -3.03 -2.40 -1.18
N -0.69 -1.69 -1.18
H 2.14 -0.72 0.87
C -0.27 -0.99 0.07
H 0.24 -1.65 0.78
O -2.25 0.54 0.60
H 2.17 -0.69 -2.17
H 0.72 1.95 -1.19
H 2.80 1.62 -0.94
H -3.97 -2.07 -1.33
H 5.07 1.17 -0.31
H 0.36 0.54 -2.21
C -2.12 -1.33 -0.98
S -2.17 -1.88 1.80
H -0.57 -2.70 -1.14
H -0.75 0.97 1.96
C -2.00 2.69 1.57
N 0.56 0.17 -0.11
C 4.32 0.46 0.03
H -3.04 2.91 1.34
H 2.18 -2.09 -1.10
C 2.91 1.03 -0.03
H 4.57 0.13 1.03
H -1.37 3.04 0.75
C 1.98 -0.17 -0.06
C 0.18 1.01 -1.24
H -2.40 -0.50 -1.64
H -2.38 0.85 2.64
SMILES: CCO[C@]1(S)[C@H](N(C)[C@@H]2CCSC2)N[C@H]1N